# Conformers of O=C(N[C@H]1CSC[C@H]2CCC[C@H]2C1)c1ccccn1, calculated (gas phase, atoms numbered as in the SMILES, hydrogens last, from a machine-learned potential, ±0.4 kJ/mol)

| conformer | shape | energy above the lowest (kJ/mol) |
| --- | --- | --- |
| 1 | O1-C2-N3-C4 -3°; C2-N3-C4-C5 144°; O1-C2-C14-C15 -3° | 0.0 |
| 2 | O1-C2-N3-C4 -4°; C2-N3-C4-C5 149°; O1-C2-C14-C15 -1° | 0.0 |
| 3 | O1-C2-N3-C4 -2°; C2-N3-C4-C5 153°; O1-C2-C14-C15 -2° | 12.4 |
| 4 | O1-C2-N3-C4 2°; C2-N3-C4-C5 82°; O1-C2-C14-C15 -1° | 14.1 |
| 5 | O1-C2-N3-C4 1°; C2-N3-C4-C5 77°; O1-C2-C14-C15 1° | 14.9 |